Calculated geometry (gas phase, Å, at the energy minimum):

21
C7H10O4
H -0.91 0.80 -3.06
H 0.58 1.02 -2.16
C -1.76 0.87 0.03
H -0.73 2.19 -1.98
C 1.63 0.44 2.01
H -2.16 0.27 0.83
H 0.54 -0.20 3.44
H -1.95 1.94 0.07
C 0.65 -1.49 -0.97
H 2.71 0.27 1.93
H -1.32 -1.66 -0.21
C -0.82 -1.16 -1.03
C -1.07 0.33 -0.97
O 1.39 -0.77 -0.01
O 1.24 -2.22 -1.69
C 0.93 -0.66 1.26
H -1.17 -1.58 -1.97
C -0.50 1.13 -2.10
H 1.41 1.38 1.50
O 1.22 0.47 3.34
O 0.09 -1.37 1.74

Structure: C=C(C)CC(=O)OC(=O)CO

29
C9H11BClNO6
C 0.21 -1.86 0.87
H -0.97 0.73 -2.34
N 2.99 -1.68 0.95
O -1.37 2.72 -1.91
H -1.27 4.79 -2.04
H -1.68 -0.91 -0.70
C 1.00 -3.00 0.98
O -0.53 3.43 0.05
B -1.37 -2.07 0.83
O -2.17 -1.47 -0.08
O 3.16 -3.95 1.10
C 2.39 -2.85 1.01
C 2.23 -0.60 0.85
C -2.02 4.00 -2.05
C 0.03 1.22 -0.74
H 0.58 -3.99 1.03
Cl 3.09 0.90 0.80
H -2.71 4.15 -1.23
O -0.61 0.26 -1.57
H -1.37 -3.26 2.37
C 0.83 -0.60 0.80
C 0.06 0.69 0.69
H 0.51 1.46 1.32
C -0.65 2.57 -0.78
H -0.96 0.54 1.03
H 4.07 -3.64 1.11
H -2.54 3.96 -3.00
O -1.97 -2.91 1.72
H 1.05 1.38 -1.08

Structure: COC(=O)[C@H](O)Cc1c(B(O)O)cc(O)nc1Cl

23
C6H12N2O3
H 2.04 3.01 0.44
O -0.08 1.90 -0.70
C 0.21 -2.12 -1.63
H -2.03 0.39 -0.94
H -1.99 -1.26 -0.28
C 0.86 1.76 1.50
H -1.26 -1.08 -2.71
N 1.45 3.06 1.26
N -0.52 0.01 0.44
C -0.54 -0.77 1.67
H 0.72 3.71 1.01
H 1.53 -3.19 -2.40
O 0.09 -2.86 -0.68
C 0.04 1.23 0.32
H -1.47 -0.62 2.21
C -0.59 -0.87 -1.87
H -0.43 -1.82 1.42
H 0.28 -0.48 2.31
H 0.08 -0.08 -2.19
H 0.22 1.82 2.38
C -1.38 -0.43 -0.66
H 1.66 1.05 1.74
O 1.08 -2.36 -2.62

Structure: CN(CCC(=O)O)C(=O)CN

30
C14H10N4O2
H -3.25 4.47 1.57
H 0.67 -2.39 -0.60
H -1.81 3.63 0.99
H -1.33 -2.31 0.05
C 2.51 1.01 -0.71
C -3.52 0.06 1.07
O 2.45 -3.66 -1.67
C 1.15 -1.43 -0.61
C -3.01 -1.20 0.74
N 0.59 2.17 0.06
O -4.61 2.43 1.77
C -2.75 1.20 0.98
C -1.71 -1.34 0.31
H 5.00 -2.00 -0.92
H 4.18 -0.10 -1.42
N -0.62 2.21 0.45
C 2.47 -1.38 -1.01
N 4.47 -2.70 -1.41
C 1.17 0.96 -0.29
C -1.40 1.07 0.54
C 3.11 -2.68 -1.39
C -0.89 -0.20 0.20
H 3.00 1.97 -0.75
N -2.77 3.64 1.29
C 3.16 -0.15 -1.07
H -4.54 0.18 1.42
C -3.46 2.48 1.38
H -3.65 -2.07 0.82
H 4.90 -3.60 -1.55
C 0.48 -0.26 -0.23

Structure: NC(=O)c1ccc2nnc3c(C(N)=O)cccc3c2c1

37
C13H18F2N2OS
O -1.16 1.01 2.03
F 2.60 -1.75 1.97
C -0.26 -1.76 1.37
H 0.63 0.80 -0.55
H 1.84 -2.44 -0.18
F 2.91 0.17 0.99
C 0.34 3.16 -1.69
H 1.08 3.58 -3.73
C -0.11 -2.09 -1.06
H 1.27 1.12 2.81
H 1.12 3.59 -1.09
N 0.24 0.44 0.30
C -0.67 1.22 0.94
C 1.22 -1.60 -0.49
N -1.02 2.37 0.22
H -2.89 -2.30 -0.87
C 0.80 -0.83 0.77
H -1.08 2.42 -4.64
H 0.99 -0.43 3.58
C 1.70 0.15 2.99
C -0.76 2.56 -1.14
C -0.80 2.54 -3.61
C -1.00 -2.39 0.17
H 1.80 -0.99 -1.18
H 0.01 -2.95 -1.71
H -1.80 2.85 0.64
H 2.64 0.25 3.53
S -1.83 1.96 -2.37
H -1.05 -3.47 0.32
H -0.93 -1.23 2.05
H -0.58 -1.30 -1.66
C 0.32 3.15 -3.11
H 0.27 -2.52 1.94
H -2.41 -0.78 -0.12
C -2.42 -1.87 0.01
H -3.03 -2.10 0.88
C 1.99 -0.56 1.69

Structure: C[C@H]1CC[C@](NC(=O)Nc2cccs2)(C(C)(F)F)C1